Acidities, computed (gas phase, 298.15 K, ±0.5 kcal/mol)

**C#CC(O)C(=O)C[N+](=O)[O-]**

ion formed	atom	deprotonation enthalpy (kcal/mol)
C#CC(O)C(=O)[CH-][N+](=O)[O-]	C	320.0
C#C[C-](O)C(=O)C[N+](=O)[O-]	C	328.1
C#CC([O-])C(=O)C[N+](=O)[O-]	O	343.9
[C-]#CC(O)C(=O)C[N+](=O)[O-]	C	355.8

**CSC(=O)CC(=O)C(C)(C)C**

ion formed	atom	deprotonation enthalpy (kcal/mol)
CSC(=O)[CH-]C(=O)C(C)(C)C	C	336.6